Calculated dissociation curves of [Cl-] and [H][H], Cl···H (isolated molecules, molecules kept rigid in the shapes that they have in contact, zero with the same shapes far apart, machine-learned potential, ±0.4 kJ/mol):

distance (Å): interaction energy (kJ/mol)
- 2.29: -6.6
- 2.49: -10.0
- 2.69: -10.8
- 2.89: -10.3
- 3.09: -9.3
- 3.39: -7.5
- 3.69: -6.0
- 4.19: -4.0
- 4.69: -2.8
- 5.69: -1.5
- 6.69: -1.0
- 8.69: -0.5